## Calculated bonds broken and formed (isolated molecules, 298.15 K, bond dissociation enthalpies in kJ/mol, from a machine-learned potential, ±2 kJ/mol)

CCN1CCN(C(C)=O)CC1 + hydrogen peroxide (OO) -> CC(=O)N1CCN(CO)CC1 + methanol (CO)
Broken: C-C in CCN1CCN(C(C)=O)CC1 347.2, O-O in hydrogen peroxide (OO) 209.5
Formed: C-O in CC(=O)N1CCN(CO)CC1 383.7, C-O in methanol (CO) 384.1
ΔH = 556.7 - 767.8 = -211.1 kJ/mol

CCN1CCN(C=O)CC1 + chloromethane (CCl) -> acetaldehyde (CC=O) + CCN1CCN(Cl)CC1
Broken: C-N in CCN1CCN(C=O)CC1 396.9, C-Cl in chloromethane (CCl) 349.7
Formed: C-C in acetaldehyde (CC=O) 353.0, N-Cl in CCN1CCN(Cl)CC1 248.4
ΔH = 746.6 - 601.4 = 145.2 kJ/mol

CCN1CCN(CO)CC1 + chloromethane (CCl) -> methane (C) + CCN1CCN(C(O)Cl)CC1
Broken: H-C in CCN1CCN(CO)CC1 393.7, C-Cl in chloromethane (CCl) 349.7
Formed: H-C in methane (C) 438.0, C-Cl in CCN1CCN(C(O)Cl)CC1 348.3
ΔH = 743.4 - 786.3 = -42.9 kJ/mol

CCN1CCN(Cc2ccccc2)CC1 + hydrogen bromide (Br) -> bromobenzene (Brc1ccccc1) + CCN1CCN(C)CC1
Broken: C-C in CCN1CCN(Cc2ccccc2)CC1 400.3, Br-H in hydrogen bromide (Br) 364.7
Formed: C-Br in bromobenzene (Brc1ccccc1) 343.3, C-H in CCN1CCN(C)CC1 388.8
ΔH = 765.0 - 732.1 = 32.9 kJ/mol

CCN1CCN(N)CC1 + chlorine (ClCl) -> NN1CCN(CCCl)CC1 + hydrogen chloride (Cl)
Broken: C-H in CCN1CCN(N)CC1 422.8, Cl-Cl in chlorine (ClCl) 242.0
Formed: C-Cl in NN1CCN(CCCl)CC1 350.9, H-Cl in hydrogen chloride (Cl) 431.1
ΔH = 664.8 - 782.0 = -117.2 kJ/mol

CCN1CCN(OC(C)=O)CC1 + hydrogen bromide (Br) -> bromoethane (CCBr) + CC(=O)ON1CCNCC1
Broken: C-N in CCN1CCN(OC(C)=O)CC1 323.3, Br-H in hydrogen bromide (Br) 364.7
Formed: C-Br in bromoethane (CCBr) 296.5, N-H in CC(=O)ON1CCNCC1 399.2
ΔH = 688.0 - 695.7 = -7.7 kJ/mol

CCN1CCN(c2ccccc2)CC1 + chloromethane (CCl) -> propane (CCC) + ClN1CCN(c2ccccc2)CC1
Broken: C-N in CCN1CCN(c2ccccc2)CC1 338.9, C-Cl in chloromethane (CCl) 349.7
Formed: C-C in propane (CCC) 372.4, N-Cl in ClN1CCN(c2ccccc2)CC1 248.2
ΔH = 688.6 - 620.6 = 68.0 kJ/mol